A distorted molecule: calculated positions (Å) and forces (eV/Å, ±0.009); atoms in the order of the SMILES, hydrogens last

# C=C(C)N[C@@H](C(=O)O)c1ccc(C#N)cc1

Energy above the relaxed shape: 1.30 eV

28
positions, forces
C -0.06 -2.37 1.08 -4.92 0.46 11.88
C 0.39 -2.39 -0.01 6.84 -0.59 -16.42
C 0.49 -3.63 -1.00 -0.52 0.61 1.69
N 0.96 -1.28 -0.82 -1.37 -0.50 2.06
C 1.25 -0.09 -0.07 0.15 0.05 -0.20
C 2.32 0.69 -0.83 -0.03 0.01 0.09
O 2.81 0.34 -1.87 0.00 0.00 -0.03
O 2.67 1.81 -0.19 0.06 0.07 -0.01
C 0.03 0.78 0.17 0.01 0.02 -0.02
C -1.02 0.79 -0.75 0.01 -0.01 -0.02
C -2.13 1.60 -0.54 -0.02 0.01 0.01
C -2.19 2.40 0.60 0.02 0.00 0.03
C -3.34 3.23 0.83 0.00 -0.01 0.00
N -4.27 3.90 1.01 0.00 0.01 0.00
C -1.15 2.39 1.53 -0.03 0.03 0.01
C -0.05 1.58 1.31 -0.01 0.01 0.03
H -0.12 -1.46 1.67 -0.05 -0.05 0.20
H -0.46 -3.27 1.50 -0.09 0.03 0.21
H 0.09 -4.48 -0.45 0.00 -0.29 -0.17
H 1.51 -3.87 -1.30 -0.02 0.25 0.22
H -0.10 -3.50 -1.91 -0.05 0.25 0.18
H 1.62 -1.46 -1.55 -0.02 -0.44 0.26
H 1.69 -0.33 0.91 0.03 0.08 0.02
H 3.34 2.24 -0.73 -0.01 0.00 0.01
H -0.96 0.15 -1.62 0.02 0.00 0.03
H -2.94 1.61 -1.25 0.00 0.00 -0.01
H -1.21 3.01 2.41 0.00 -0.01 -0.01
H 0.76 1.57 2.02 0.01 0.01 0.00